# Bonds broken and formed, calculated (isolated molecules, 298.15 K, bond dissociation enthalpies in kJ/mol, machine-learned potential, ±2 kJ/mol)

BrCCc1ccco1 + Cl → ClC(CBr)c1ccco1 + [H][H]: ΔH 67 kJ/mol
  broken: C-H in BrCCc1ccco1 350, Cl-H in Cl 431
  formed: C-Cl in ClC(CBr)c1ccco1 279, H-H in [H][H] 435